Geometry, calculated (isolated molecules, Å, at the energy minimum)

20
C8H9NOS
N -1.575 -0.740 -0.765
C -0.441 -0.426 -0.025
C 3.445 2.143 1.125
H -0.256 -1.120 0.783
C -3.578 -1.984 -1.357
C 3.440 1.131 2.039
C 2.352 2.060 0.222
H -3.499 -1.432 -2.291
H 2.171 2.761 -0.580
O -2.116 -2.581 0.441
H 0.098 1.288 -1.112
C 1.532 0.986 0.461
H -1.828 -0.152 -1.539
H -3.716 -3.041 -1.566
H -4.452 -1.631 -0.813
H 4.141 0.946 2.834
S 2.110 0.073 1.807
C 0.342 0.629 -0.286
C -2.367 -1.824 -0.475
H 4.197 2.916 1.097
SMILES: CC(=O)N/C=C/c1cccs1

20
C8H9NOS
N 0.251 0.863 -1.198
C -1.244 -2.418 1.945
C 0.707 1.462 -0.033
O 0.759 2.621 -2.541
C 0.343 1.488 -2.422
H -0.521 -2.661 3.960
H -1.873 -3.277 1.790
H 1.064 1.549 1.996
H -0.792 -0.136 -3.309
H -0.527 1.286 -4.346
C 0.179 -0.856 2.892
C -0.085 0.642 -3.593
C 0.615 0.958 1.209
S -1.057 -1.256 0.701
H 1.174 2.418 -0.211
C -0.534 -2.071 3.057
H -0.076 -0.088 -1.178
H 0.803 -0.411 3.653
C 0.015 -0.285 1.652
H 0.798 0.171 -4.023
SMILES: CC(=O)N/C=C\c1cccs1

19
C7H10O2
H 0.947 -2.545 -1.400
C 0.961 2.521 2.804
C -0.455 -1.199 -2.463
H -0.794 -1.495 1.037
H 0.267 -0.397 -2.465
O 0.136 0.837 1.400
C -0.209 0.302 0.171
H -0.390 -3.420 -2.283
C -0.039 -2.502 -1.837
H -1.092 -1.236 -3.333
H 1.320 3.543 2.799
H -2.068 -1.974 -1.188
O 0.776 2.768 0.417
C 0.631 2.103 1.405
C -0.680 -0.939 0.114
C -1.048 -1.615 -1.149
H 1.723 1.858 3.210
H 0.078 2.432 3.432
H -0.064 0.959 -0.671
SMILES: CC(=O)O/C=C/C1CC1

22
C8H12O2
O -1.159 1.834 -0.524
H 0.109 -1.943 2.229
C 1.882 -2.801 1.282
H -1.585 4.386 -0.932
H -0.352 -3.118 0.981
H 0.061 0.540 1.307
H 2.321 -3.113 2.226
C -2.361 3.701 -1.270
H 3.015 -1.282 0.020
C -0.534 0.610 -0.688
C -1.741 2.384 -1.622
H 0.684 -1.672 -0.759
C 2.221 -1.391 0.754
H -2.863 4.106 -2.140
H 2.395 -0.696 1.576
H 2.082 -3.560 0.527
H -3.065 3.570 -0.451
O -1.743 1.871 -2.707
H -0.588 0.199 -1.685
C 0.396 -2.386 1.275
C 0.757 -1.275 0.255
C 0.069 0.036 0.347
SMILES: CC(=O)O/C=C/C1CCC1